# Electron affinities of radicals, computed (gas phase, 298.15 K, from a machine-learned potential, ±1.9 kJ/mol)

radical	anion	electron affinity (kJ/mol)
O=C([CH]S)CCO	O=C([CH-]S)CCO	208
O=C([CH]O)CC(O)S	O=C([CH-]O)CC(O)S	209
CC(C)C(O)[CH]C=O	CC(C)C(O)[CH-]C=O	225
CC(C)(C)C(O)[CH]C=O	CC(C)(C)C(O)[CH-]C=O	227
O=C([CH]Cl)CCO	O=C([CH-]Cl)CCO	231
CC(C)C([O])CC=O	CC(C)C([O-])CC=O	239
CC(=O)[CH]C(O)CC=O	CC(=O)[CH-]C(O)CC=O	241
O=C([CH]CO)CS	O=C([CH-]CO)CS	242
O=C([CH]CO)CCl	O=C([CH-]CO)CCl	243
CC(C)(C)C([O])CC=O	CC(C)(C)C([O-])CC=O	243
CC(=O)CC(O)[CH]C=O	CC(=O)CC(O)[CH-]C=O	245
[CH2]C(=O)CC(O)CC=O	[CH2-]C(=O)CC(O)CC=O	250
[O]CCC(=O)CS	O=C(CS)CC[O-]	254
[O]CCC(=O)CCl	O=C(CCl)CC[O-]	258
O=C([CH]C(O)S)CO	O=C([CH-]C(O)S)CO	259
O=C(C[S])CCO	O=C(C[S-])CCO	264
CC(=O)CC([O])CC=O	CC(=O)CC([O-])CC=O	274
O=C(CO)CC(O)[S]	O=C(CO)CC(O)[S-]	283
[O]C(S)CC(=O)CO	O=C(CO)CC([O-])S	333